Conformers (calculated, gas phase, atoms numbered as in the SMILES, hydrogens last, machine-learned potential, ±0.1 kcal/mol)

C=C[C@H](N/C=C/c1ccccc1)[S@](C)=O:

{"conformer": "1", "shape": "C1-C2-C3-N4 6°; C2-C3-N4-C5 76°; C3-N4-C5-C6 4°; C5-C6-C7-C8 163°; C2-C3-S13-C14 -163°; hydrogen bond N4-H···O15 2.20 Å", "energy_above_the_lowest_kcal_per_mol": 0.00}
{"conformer": "2", "shape": "C1-C2-C3-N4 -132°; C2-C3-N4-C5 70°; C3-N4-C5-C6 10°; C5-C6-C7-C8 -21°; C2-C3-S13-C14 -167°; hydrogen bond N4-H···O15 2.21 Å", "energy_above_the_lowest_kcal_per_mol": 0.34}
{"conformer": "3", "shape": "C1-C2-C3-N4 -142°; C2-C3-N4-C5 80°; C3-N4-C5-C6 -18°; C5-C6-C7-C8 158°; C2-C3-S13-C14 -88°; hydrogen bond N4-H···O15 2.12 Å", "energy_above_the_lowest_kcal_per_mol": 0.41}
{"conformer": "4", "shape": "C1-C2-C3-N4 16°; C2-C3-N4-C5 79°; C3-N4-C5-C6 -19°; C5-C6-C7-C8 -20°; C2-C3-S13-C14 -79°; hydrogen bond N4-H···O15 2.20 Å", "energy_above_the_lowest_kcal_per_mol": 1.19}
{"conformer": "5", "shape": "C1-C2-C3-N4 -125°; C2-C3-N4-C5 58°; C3-N4-C5-C6 -149°; C5-C6-C7-C8 4°; C2-C3-S13-C14 -170°; hydrogen bond N4-H···O15 2.23 Å", "energy_above_the_lowest_kcal_per_mol": 1.69}

C=C[C@H](N/C=C/c1ccccc1)[S@@](C)=O:

{"conformer": "1", "shape": "C1-C2-C3-N4 -143°; C2-C3-N4-C5 66°; C3-N4-C5-C6 142°; C5-C6-C7-C8 -21°; C2-C3-S13-C14 56°; hydrogen bond N4-H···O15 2.20 Å", "energy_above_the_lowest_kcal_per_mol": 0.00}
{"conformer": "2", "shape": "C1-C2-C3-N4 -125°; C2-C3-N4-C5 167°; C3-N4-C5-C6 -10°; C5-C6-C7-C8 -158°; C2-C3-S13-C14 -58°", "energy_above_the_lowest_kcal_per_mol": 0.55}
{"conformer": "3", "shape": "C1-C2-C3-N4 -7°; C2-C3-N4-C5 85°; C3-N4-C5-C6 6°; C5-C6-C7-C8 -20°; C2-C3-S13-C14 -159°", "energy_above_the_lowest_kcal_per_mol": 1.02}
{"conformer": "4", "shape": "C1-C2-C3-N4 -11°; C2-C3-N4-C5 94°; C3-N4-C5-C6 -155°; C5-C6-C7-C8 -7°; C2-C3-S13-C14 -163°", "energy_above_the_lowest_kcal_per_mol": 1.47}
{"conformer": "5", "shape": "C1-C2-C3-N4 16°; C2-C3-N4-C5 164°; C3-N4-C5-C6 -151°; C5-C6-C7-C8 -167°; C2-C3-S13-C14 76°", "energy_above_the_lowest_kcal_per_mol": 1.86}

C=C[C@H](N/C=C\c1ccccc1)[S@](C)=O:

{"conformer": "1", "shape": "C1-C2-C3-N4 -4°; C2-C3-N4-C5 147°; C3-N4-C5-C6 154°; C5-C6-C7-C8 145°; C2-C3-S13-C14 -164°", "energy_above_the_lowest_kcal_per_mol": 0.00}
{"conformer": "2", "shape": "C1-C2-C3-N4 0°; C2-C3-N4-C5 144°; C3-N4-C5-C6 -41°; C5-C6-C7-C8 148°; C2-C3-S13-C14 -160°; hydrogen bond N4-H···O15 2.14 Å", "energy_above_the_lowest_kcal_per_mol": 1.08}
{"conformer": "3", "shape": "C1-C2-C3-N4 -121°; C2-C3-N4-C5 -44°; C3-N4-C5-C6 -149°; C5-C6-C7-C8 -140°; C2-C3-S13-C14 -76°", "energy_above_the_lowest_kcal_per_mol": 1.70}
{"conformer": "4", "shape": "C1-C2-C3-N4 -124°; C2-C3-N4-C5 64°; C3-N4-C5-C6 -154°; C5-C6-C7-C8 -31°; C2-C3-S13-C14 -169°; hydrogen bond N4-H···O15 2.27 Å", "energy_above_the_lowest_kcal_per_mol": 2.00}
{"conformer": "5", "shape": "C1-C2-C3-N4 -8°; C2-C3-N4-C5 170°; C3-N4-C5-C6 152°; C5-C6-C7-C8 -88°; C2-C3-S13-C14 62°", "energy_above_the_lowest_kcal_per_mol": 2.62}